## Bond lengths and angles, calculated (gas phase, atoms numbered as in the SMILES, hydrogens last)

### N/C=C\C=C/C(=O)O

| bond | length (Å) |
| --- | --- |
| N1-C2 | 1.377 |
| C2=C3 | 1.352 |
| C3-C4 | 1.437 |
| C4=C5 | 1.351 |
| C5-C6 | 1.466 |
| C6=O7 | 1.209 |
| C6-O8 | 1.356 |

| angle | value (degrees) |
| --- | --- |
| N1-C2-C3 | 127.5 |
| C2-C3-C4 | 123.3 |
| C3-C4-C5 | 127.9 |
| C4-C5-C6 | 124.6 |
| C5-C6-O7 | 127.7 |
| C5-C6-O8 | 110.8 |
| O7-C6-O8 | 121.5 |

### N/C=C\C=C\C(=O)O

| bond | length (Å) |
| --- | --- |
| N1-C2 | 1.374 |
| C2=C3 | 1.352 |
| C3-C4 | 1.436 |
| C4=C5 | 1.346 |
| C5-C6 | 1.466 |
| C6=O7 | 1.209 |
| C6-O8 | 1.353 |

| angle | value (degrees) |
| --- | --- |
| N1-C2-C3 | 126.9 |
| C2-C3-C4 | 124.1 |
| C3-C4-C5 | 125.0 |
| C4-C5-C6 | 119.7 |
| C5-C6-O7 | 126.3 |
| C5-C6-O8 | 111.7 |
| O7-C6-O8 | 122.0 |

### CN(c1nc(C(N)=O)no1)c1noc2c1CC2

| bond | length (Å) |
| --- | --- |
| C1-N2 | 1.460 |
| N2-C3 | 1.350 |
| C3:N4 | 1.304 |
| N4:C5 | 1.363 |
| C5-C6 | 1.500 |
| C6-N7 | 1.351 |
| C6=O8 | 1.211 |
| C5:N9 | 1.304 |
| N9:O10 | 1.408 |
| N2-C11 | 1.389 |
| C11:N12 | 1.325 |
| N12:O13 | 1.416 |
| O13:C14 | 1.334 |
| C14:C15 | 1.336 |
| C15-C16 | 1.524 |
| C16-C17 | 1.590 |
| O10:C3 | 1.343 |
| C15:C11 | 1.418 |
| C17-C14 | 1.512 |

| angle | value (degrees) |
| --- | --- |
| C1-N2-C3 | 121.7 |
| C1-N2-C11 | 118.8 |
| C3-N2-C11 | 119.2 |
| N2-C3-N4 | 128.0 |
| N2-C3-O10 | 117.7 |
| N4-C3-O10 | 114.4 |
| C3-N4-C5 | 101.1 |
| N4-C5-C6 | 122.7 |
| N4-C5-N9 | 116.0 |
| C6-C5-N9 | 121.3 |
| C5-C6-N7 | 113.7 |
| C5-C6-O8 | 121.4 |
| N7-C6-O8 | 125.0 |
| C5-N9-O10 | 103.0 |

### C=CO[C@H](/C=C/c1ccncc1)CN

| bond | length (Å) |
| --- | --- |
| C1=C2 | 1.332 |
| C2-O3 | 1.358 |
| O3-C4 | 1.421 |
| C4-C5 | 1.498 |
| C5=C6 | 1.335 |
| C6-C7 | 1.466 |
| C7:C8 | 1.397 |
| C8:C9 | 1.386 |
| C9:N10 | 1.338 |
| N10:C11 | 1.333 |
| C11:C12 | 1.390 |
| C4-C13 | 1.533 |
| C13-N14 | 1.450 |
| C12:C7 | 1.394 |

| angle | value (degrees) |
| --- | --- |
| C1-C2-O3 | 128.3 |
| C2-O3-C4 | 117.7 |
| O3-C4-C5 | 113.0 |
| O3-C4-C13 | 105.8 |
| C5-C4-C13 | 111.3 |
| C4-C5-C6 | 124.5 |
| C5-C6-C7 | 125.9 |
| C6-C7-C8 | 124.0 |
| C6-C7-C12 | 119.4 |
| C8-C7-C12 | 116.7 |
| C7-C8-C9 | 119.3 |
| C8-C9-N10 | 124.2 |
| C9-N10-C11 | 116.4 |
| N10-C11-C12 | 123.8 |